**Bond strengths of C=Cc1cccc(C(=O)OCS)c1 (computed, gas phase, 298.15 K, ±0.6 kcal/mol)**

bond,radicals formed,bond dissociation enthalpy (kcal/mol)
C-C,[CH]=C + O=C(OCS)c1c[c]ccc1,116.2
C-C,C=Cc1c[c]ccc1 + O=[C]OCS,108.5
C-O,C=Cc1cccc([C]=O)c1 + [O]CS,99.9
C-O,C=Cc1cccc(C([O])=O)c1 + [CH2]S,83.2
C-S,[CH2]OC(=O)c1cccc(C=C)c1 + [SH],74.3
C-H,[CH]=Cc1cccc(C(=O)OCS)c1 + [H],110.9
C-H,C=[C]c1cccc(C(=O)OCS)c1 + [H],103.6
C-H,C=Cc1[c]ccc(C(=O)OCS)c1 + [H],112.3
C-H,C=Cc1c[c]cc(C(=O)OCS)c1 + [H],113.0
C-H,C=Cc1cc[c]c(C(=O)OCS)c1 + [H],114.1
C-H,C=Cc1cccc(C(=O)O[CH]S)c1 + [H],96.6
S-H,C=Cc1cccc(C(=O)OC[S])c1 + [H],87.9
C-H,C=Cc1[c]c(C(=O)OCS)ccc1 + [H],114.3